# Conformers of C=CC[C@@](N)(O)c1ccc(C)cc1, calculated (isolated molecules, atoms numbered as in the SMILES, hydrogens last, ±0.1 kcal/mol)

conformer: shape | relative energy (kcal/mol)
1: C1-C2-C3-C4 106°; C2-C3-C4-N5 -178°; C3-C4-N5-H19 65°; C3-C4-O6-H21 40°; C3-C4-C7-C8 67° | 0.00
2: C1-C2-C3-C4 -101°; C2-C3-C4-N5 -60°; C3-C4-N5-H19 -179°; C3-C4-O6-H21 -45°; C3-C4-C7-C8 81° | 0.31
3: C1-C2-C3-C4 -110°; C2-C3-C4-N5 65°; C3-C4-N5-H19 -164°; C3-C4-O6-H21 -79°; C3-C4-C7-C8 91° | 1.18
4: C1-C2-C3-C4 -106°; C2-C3-C4-N5 -59°; C3-C4-N5-H19 -178°; C3-C4-O6-H21 -56°; C3-C4-C7-C8 -114° | 1.79
5: C1-C2-C3-C4 -124°; C2-C3-C4-N5 57°; C3-C4-N5-H19 168°; C3-C4-O6-H21 -55°; C3-C4-C7-C8 93° | 2.44